Distorted molecules: calculated positions (Å) and forces (eV/Å, ±0.009); atoms in the order of the SMILES, hydrogens last

Nc1ccc(/C=C/[C@H](O)Cl)cc1

Energy above the relaxed shape: 4.246 eV

N1: at (-1.914, 3.731, -0.878); force (4.296, -2.813, -4.254)
C2: at (-1.169, 2.476, -0.890); force (-4.032, 0.151, 4.386)
C3: at (-1.732, 1.446, -0.068); force (2.353, -1.194, -1.726)
C4: at (-1.188, 0.233, 0.261); force (5.154, 2.033, -1.390)
C5: at (0.285, 0.050, -0.009); force (-1.267, 2.753, -1.192)
C6: at (0.989, -1.184, 0.298); force (-0.870, 4.233, -2.544)
C7: at (0.493, -2.123, 0.997); force (7.958, -3.016, -3.348)
C8: at (1.327, -3.320, 1.103); force (2.440, -2.601, 1.983)
O9: at (2.462, -3.482, 0.259); force (-1.345, 0.516, 1.614)
Cl10: at (0.215, -4.799, 0.911); force (0.319, 0.465, 0.040)
C11: at (0.959, 1.142, -0.736); force (-11.828, -0.569, 3.888)
C12: at (0.107, 2.275, -1.067); force (6.359, 2.622, -3.510)
H13: at (-1.316, 4.500, -1.137); force (-0.765, 0.315, 0.699)
H14: at (-2.576, 3.671, -0.214); force (-2.377, 0.935, 2.560)
H15: at (-2.699, 1.434, 0.089); force (-5.035, 0.683, 1.038)
H16: at (-1.722, -0.490, 0.770); force (-1.032, -1.294, 0.854)
H17: at (1.819, -1.277, -0.331); force (1.584, -0.542, -0.168)
H18: at (-0.262, -2.170, 1.504); force (-8.379, 0.120, 5.340)
H19: at (1.831, -3.476, 2.113); force (-1.230, 0.310, -0.955)
H20: at (2.047, -3.458, -0.575); force (-0.111, -0.066, -2.096)
H21: at (1.827, 1.086, -1.058); force (8.015, -0.455, -2.624)
H22: at (0.556, 3.250, -1.659); force (-0.207, -2.587, 1.405)

NC(=O)/C=C\c1cccc(O)c1

Energy above the relaxed shape: 1.564 eV

N1: at (-1.242, 1.131, -1.992); force (-4.096, -4.570, -3.847)
C2: at (-0.944, -0.206, -2.484); force (2.420, 6.058, 3.521)
O3: at (-1.830, -0.864, -2.807); force (-3.750, -3.995, -2.230)
C4: at (0.504, -0.530, -2.446); force (-0.627, 0.269, 3.058)
C5: at (1.265, -0.559, -1.308); force (-1.840, -0.279, -3.103)
C6: at (0.813, -0.337, 0.019); force (3.379, 2.734, 1.724)
C7: at (1.716, 0.433, 0.885); force (-0.102, -0.763, -0.836)
C8: at (1.315, 0.743, 2.148); force (0.851, 0.508, 0.961)
C9: at (0.069, 0.351, 2.629); force (1.028, 2.308, 5.017)
C10: at (-0.752, -0.338, 1.894); force (-2.229, -2.464, -4.216)
O11: at (-1.959, -0.745, 2.377); force (-0.816, -0.644, -0.763)
C12: at (-0.364, -0.658, 0.526); force (-3.839, -2.132, 0.783)
H13: at (-2.266, 1.323, -1.968); force (1.723, 0.023, 0.308)
H14: at (-0.588, 1.582, -1.530); force (3.285, 2.905, 2.716)
H15: at (0.830, -0.785, -3.378); force (1.474, -0.643, -2.146)
H16: at (2.276, -0.756, -1.484); force (1.513, -0.312, 0.105)
H17: at (2.720, 0.714, 0.562); force (-0.416, -0.145, -0.138)
H18: at (1.973, 1.252, 2.876); force (-0.290, -0.208, -0.801)
H19: at (-0.235, 0.602, 3.733); force (0.628, -0.494, -2.289)
H20: at (-2.482, -1.231, 1.687); force (1.044, 0.805, 0.938)
H21: at (-1.034, -1.310, -0.137); force (0.658, 1.039, 1.239)

O=[N+]([O-])NC(=S)N[C@H]1CO1

Energy above the relaxed shape: 0.247 eV

O1: at (-0.375, 0.196, 2.425); force (-2.318, -0.989, 0.164)
N2: at (0.733, 0.616, 2.508); force (0.927, 0.298, -2.038)
O3: at (1.285, 1.050, 3.460); force (0.948, 0.692, 2.090)
N4: at (1.498, 0.650, 1.355); force (0.095, -0.313, -0.547)
C5: at (1.184, 0.417, 0.006); force (-2.227, -0.692, 1.366)
S6: at (2.262, 0.826, -1.111); force (0.887, 0.285, -0.869)
N7: at (-0.042, -0.155, -0.181); force (1.607, 0.520, -1.623)
C8: at (-0.523, -0.430, -1.496); force (0.594, -0.570, 1.017)
C9: at (-1.871, -0.916, -1.627); force (-0.943, -1.161, -0.191)
O10: at (-1.545, 0.389, -1.979); force (0.286, 1.652, -0.668)
H11: at (2.371, 1.085, 1.520); force (0.821, 0.414, 0.183)
H12: at (-0.621, -0.323, 0.593); force (-0.675, -0.108, 1.079)
H13: at (0.262, -0.758, -2.156); force (-0.014, 0.274, -0.299)
H14: at (-2.140, -1.548, -2.456); force (0.065, -0.253, -0.156)
H15: at (-2.527, -1.010, -0.783); force (-0.053, -0.051, 0.493)

CC(=O)N[C@H]1NC(=O)[C@H]1[S@](C)=O

Energy above the relaxed shape: 7.795 eV

C1: at (1.531, 1.571, 2.767); force (2.070, 1.381, -4.304)
C2: at (1.121, 0.275, 2.144); force (-0.445, -3.870, 3.956)
O3: at (1.059, -0.871, 2.934); force (-0.005, 5.540, -4.487)
N4: at (0.752, 0.337, 0.862); force (-0.174, -1.232, 0.262)
C5: at (0.271, -0.942, 0.310); force (13.802, 4.208, -5.750)
N6: at (-0.800, -1.281, 0.760); force (-14.242, -7.631, 5.462)
C7: at (-1.412, -1.593, -0.481); force (-3.082, 0.512, -2.143)
O8: at (-2.496, -2.024, -0.936); force (3.273, 0.755, 2.175)
C9: at (-0.244, -0.893, -1.215); force (-1.274, 2.307, 4.702)
S10: at (-0.791, 0.948, -1.440); force (-1.908, -3.337, -2.297)
C11: at (-1.512, 0.322, -3.134); force (22.242, 22.123, 1.453)
O12: at (0.295, 1.846, -1.792); force (1.107, 0.369, -0.045)
H13: at (0.809, 1.943, 3.411); force (-1.137, 0.591, 1.266)
H14: at (2.477, 1.365, 3.204); force (0.644, 0.180, 0.946)
H15: at (1.781, 2.444, 1.872); force (-0.920, -2.413, 2.475)
H16: at (1.103, 1.028, 0.234); force (0.202, 0.696, 0.024)
H17: at (1.151, -1.568, 0.441); force (-0.055, -0.716, -0.125)
H18: at (-0.951, -1.941, 1.598); force (0.429, 1.948, -1.408)
H19: at (0.220, -1.395, -1.974); force (1.381, -0.827, -1.997)
H20: at (-0.728, 0.115, -3.789); force (1.551, -0.772, -0.526)
H21: at (-1.890, 1.282, -3.542); force (0.147, -0.246, 0.225)
H22: at (-2.113, -0.150, -3.158); force (-23.602, -19.562, 0.133)

O=C(OCCl)OCC(F)(F)F

Energy above the relaxed shape: 0.577 eV

O1: at (-0.232, 0.993, 1.114); force (-0.086, -0.677, -0.930)
C2: at (0.149, 0.716, 0.010); force (-0.660, -1.282, -0.761)
O3: at (1.077, 1.379, -0.688); force (-0.157, -0.624, 0.331)
C4: at (1.619, 2.453, 0.044); force (-0.600, 0.477, -1.074)
Cl5: at (0.593, 3.879, -0.161); force (0.090, 0.284, -0.178)
O6: at (-0.284, -0.374, -0.811); force (2.509, 4.730, 0.435)
C7: at (-1.283, -1.099, -0.294); force (-1.321, -3.784, -1.191)
C8: at (-0.599, -2.432, 0.101); force (-1.632, 0.745, 1.109)
F9: at (0.376, -2.290, 1.020); force (-0.627, 0.084, -0.236)
F10: at (-0.073, -3.023, -0.927); force (0.505, -0.596, -0.997)
F11: at (-1.573, -3.220, 0.597); force (0.452, -0.248, 0.229)
H12: at (2.588, 2.621, -0.361); force (0.529, 0.307, -0.304)
H13: at (1.622, 2.291, 1.078); force (0.147, -0.590, 1.270)
H14: at (-2.027, -1.383, -1.142); force (1.168, 0.554, 1.474)
H15: at (-1.807, -0.701, 0.534); force (-0.318, 0.619, 0.822)

N#CCC[C@](N)(C#N)CCl

Energy above the relaxed shape: 2.142 eV

N1: at (-2.801, 2.132, 2.171); force (-8.852, 7.051, 12.629)
C2: at (-2.256, 1.691, 1.387); force (10.736, -8.223, -14.807)
C3: at (-1.366, 1.055, 0.223); force (-3.064, 3.851, -0.789)
C4: at (-0.303, 0.194, 0.719); force (1.450, -0.134, 3.229)
C5: at (0.540, -0.412, -0.356); force (0.655, -2.051, 0.100)
N6: at (1.206, 0.557, -1.165); force (-3.558, 2.422, 2.586)
C7: at (-0.405, -1.282, -1.169); force (-2.906, -3.651, -3.353)
N8: at (-1.138, -1.979, -1.864); force (3.666, 3.655, 3.588)
C9: at (1.619, -1.319, 0.372); force (2.105, 4.039, -3.068)
Cl10: at (2.722, -2.108, -0.875); force (-0.762, 0.422, 0.939)
H11: at (-2.070, 0.515, -0.443); force (0.295, 0.210, 0.458)
H12: at (-0.990, 1.983, -0.448); force (-0.668, -2.035, 1.779)
H13: at (0.368, 0.799, 1.406); force (-0.564, -0.634, -0.846)
H14: at (-0.713, -0.618, 1.391); force (0.237, 0.713, -0.864)
H15: at (0.489, 1.020, -1.715); force (0.565, 0.136, -0.184)
H16: at (1.846, 0.162, -1.716); force (3.003, -1.900, -2.787)
H17: at (2.263, -0.643, 1.001); force (-0.667, -0.766, -0.736)
H18: at (1.166, -2.018, 0.912); force (-1.669, -3.100, 2.128)